# Computed bond strengths (gas phase, 298.15 K, ±2 kJ/mol)

## NCC1CC(C=O)OC1=O

bond	radicals formed	bond dissociation enthalpy (kJ/mol)
C-C	[CH2]N + O=CC1C[CH]C(=O)O1	332.8
C-C	NCC1C[CH]OC1=O + formyl radical, [CH]=O	334.3
C-H	NCC1C[C](C=O)OC1=O + hydrogen atom, [H]	350.5
C-N	amino radical, [NH2] + [CH2]C1CC(C=O)OC1=O	369.1
C-H	NCC1CC([C]=O)OC1=O + hydrogen atom, [H]	378.3
C-H	N[CH]C1CC(C=O)OC1=O + hydrogen atom, [H]	385.0
C-H	NC[C]1CC(C=O)OC1=O + hydrogen atom, [H]	393.7
C-H	NCC1[CH]C(C=O)OC1=O + hydrogen atom, [H]	413.6
N-H	[NH]CC1CC(C=O)OC1=O + hydrogen atom, [H]	423.0

## NCC1CC(CN)C(=O)O1

bond	radicals formed	bond dissociation enthalpy (kJ/mol)
C-C	NCC1C[CH]C(=O)O1 + [CH2]N	328.6
C-C	[CH2]N + NCC1C[CH]OC1=O	348.2
C-N	amino radical, [NH2] + [CH2]C1CC(CN)C(=O)O1	366.7
C-N	[CH2]C1CC(CN)OC1=O + amino radical, [NH2]	367.7
C-H	N[CH]C1CC(CN)C(=O)O1 + hydrogen atom, [H]	386.2
C-H	NC[C]1CC(CN)OC1=O + hydrogen atom, [H]	388.4
C-H	N[CH]C1CC(CN)OC1=O + hydrogen atom, [H]	389.3
C-H	NC[C]1CC(CN)C(=O)O1 + hydrogen atom, [H]	404.7
C-H	NCC1[CH]C(CN)C(=O)O1 + hydrogen atom, [H]	419.8
N-H	[NH]CC1CC(CN)OC1=O + hydrogen atom, [H]	421.0
N-H	[NH]CC1CC(CN)C(=O)O1 + hydrogen atom, [H]	421.2